Conformers of NNC[C@@H]1CCSC[C@@H](C(=O)N[C@H]2CC[C@H](NC(F)(F)F)C2)C1, calculated (isolated molecules, atoms numbered as in the SMILES, hydrogens last, ±0.4 kJ/mol)

conformer: shape | relative energy (kJ/mol)
- 1: H24-N1-N2-C3 87°; N1-N2-C3-C4 -76°; N2-C3-C4-C5 -57°; C8-C9-C10-O11 -134°; C9-C10-N12-C13 177° | 0.0
- 2: H24-N1-N2-C3 -91°; N1-N2-C3-C4 58°; N2-C3-C4-C5 -175°; C8-C9-C10-O11 -142°; C9-C10-N12-C13 171° | 1.6
- 3: H24-N1-N2-C3 31°; N1-N2-C3-C4 72°; N2-C3-C4-C5 177°; C8-C9-C10-O11 28°; C9-C10-N12-C13 -172° | 1.8
- 4: H24-N1-N2-C3 161°; N1-N2-C3-C4 180°; N2-C3-C4-C5 -173°; C8-C9-C10-O11 28°; C9-C10-N12-C13 -171° | 5.1
- 5: H24-N1-N2-C3 -86°; N1-N2-C3-C4 -173°; N2-C3-C4-C5 -56°; C8-C9-C10-O11 -136°; C9-C10-N12-C13 172° | 6.5